Calculated positions (Å), a relaxed molecule. Atoms in no particular order

H1: at (1.760, 1.544, -3.156)
C2: at (2.616, 0.444, -1.521)
C3: at (-2.015, -1.836, 2.878)
C4: at (0.249, 0.561, -1.992)
H5: at (-2.665, 1.786, 0.236)
C6: at (2.327, -0.376, -0.428)
C7: at (-1.810, 1.683, 0.903)
H8: at (-1.673, -1.664, -0.975)
C9: at (1.558, 0.910, -2.303)
N10: at (-1.814, -1.846, 1.458)
H11: at (0.819, -1.359, 0.725)
H12: at (3.136, -0.748, 0.188)
C13: at (-1.739, -0.715, 0.875)
C14: at (-1.469, -0.663, -0.600)
C15: at (-0.042, -0.262, -0.908)
H16: at (-0.557, 0.938, -2.610)
H17: at (-2.318, -2.822, 3.207)
O18: at (-1.836, 0.430, 1.581)
H19: at (4.052, 1.591, -2.383)
C20: at (1.018, -0.723, -0.128)
H21: at (-1.874, 2.434, 1.684)
N22: at (3.937, 0.739, -1.859)
H23: at (-0.885, 1.809, 0.346)
H24: at (-2.155, 0.024, -1.095)
H25: at (-2.721, -1.079, 3.213)
Cl26: at (-0.477, -1.493, 3.753)
H27: at (4.581, 0.695, -1.088)

SMILES: CO/C(Cc1ccc(N)cc1)=N\CCl